Bond strengths, computed (isolated molecules, 298.15 K, ±1.9 kJ/mol):

**N#Cc1nc(N)c[nH]1**

bond,radicals formed,bond dissociation enthalpy (kJ/mol)
C-C,[C]#N + Nc1c[nH][c]n1,569
C-H,N#Cc1nc(N)[c][nH]1 + [H] (hydrogen atom),474
C-N,N#Cc1n[c]c[nH]1 + [NH2] (amino radical),459
N-H,N#Cc1nc([NH])c[nH]1 + [H] (hydrogen atom),374
N-H,N#CC1=NC(N)=C[N]1 + [H] (hydrogen atom),342

**N#Cc1nc(S)c[nH]1**

bond,radicals formed,bond dissociation enthalpy (kJ/mol)
C-C,[C]#N + Sc1c[nH][c]n1,561
C-H,N#Cc1nc(S)[c][nH]1 + [H] (hydrogen atom),509
C-S,N#Cc1n[c]c[nH]1 + [SH] (sulfanyl radical),386
N-H,N#CC1=NC(S)=C[N]1 + [H] (hydrogen atom),368
S-H,N#Cc1nc([S])c[nH]1 + [H] (hydrogen atom),334

**NCc1c[nH]c(N)n1**

bond,radicals formed,bond dissociation enthalpy (kJ/mol)
C-H,NCc1[c][nH]c(N)n1 + [H] (hydrogen atom),502
C-N,NCc1c[nH][c]n1 + [NH2] (amino radical),460
C-C,[CH2]N + Nc1n[c]c[nH]1,429
N-H,[NH]Cc1c[nH]c(N)n1 + [H] (hydrogen atom),419
N-H,[NH]c1nc(CN)c[nH]1 + [H] (hydrogen atom),350
C-H,N[CH]c1c[nH]c(N)n1 + [H] (hydrogen atom),341
N-H,NCC1=C[N]C(N)=N1 + [H] (hydrogen atom),333
C-N,[NH2] (amino radical) + [CH2]c1c[nH]c(N)n1,309